Conformers, computed (isolated molecules, atoms numbered as in the SMILES, hydrogens last, from a machine-learned potential, ±0.1 kcal/mol):

C=C[C@@H](N/C=C\C#N)[C@@H]1CO1:

conformer	shape	relative energy (kcal/mol)
1	C1-C2-C3-N4 127°; C2-C3-N4-C5 -54°; C3-N4-C5-C6 -163°; C2-C3-C9-C10 -87°	0.00
2	C1-C2-C3-N4 10°; C2-C3-N4-C5 -164°; C3-N4-C5-C6 -159°; C2-C3-C9-C10 -105°	0.22
3	C1-C2-C3-N4 -113°; C2-C3-N4-C5 -163°; C3-N4-C5-C6 -162°; C2-C3-C9-C10 -101°	0.49
4	C1-C2-C3-N4 127°; C2-C3-N4-C5 -169°; C3-N4-C5-C6 -164°; C2-C3-C9-C10 -99°	0.76
5	C1-C2-C3-N4 116°; C2-C3-N4-C5 -72°; C3-N4-C5-C6 160°; C2-C3-C9-C10 22°	1.05

C=C[C@@H](N/C=C\C#N)[C@H]1CO1:

conformer	shape	relative energy (kcal/mol)
1	C1-C2-C3-N4 -119°; C2-C3-N4-C5 59°; C3-N4-C5-C6 160°; C2-C3-C9-C10 -143°	0.00
2	C1-C2-C3-N4 118°; C2-C3-N4-C5 -74°; C3-N4-C5-C6 163°; C2-C3-C9-C10 -153°	0.23
3	C1-C2-C3-N4 120°; C2-C3-N4-C5 178°; C3-N4-C5-C6 162°; C2-C3-C9-C10 90°	0.34
4	C1-C2-C3-N4 8°; C2-C3-N4-C5 -164°; C3-N4-C5-C6 -161°; C2-C3-C9-C10 91°	0.40
5	C1-C2-C3-N4 -131°; C2-C3-N4-C5 -165°; C3-N4-C5-C6 -161°; C2-C3-C9-C10 93°	0.63

CC#CN(C(N)=O)C(=O)O:

conformer	shape	relative energy (kcal/mol)
1	C3-N4-C5-N6 0°; N4-C5-N6-H14 -1°; C3-N4-C8-O9 0°; N4-C8-O10-H16 0°; hydrogen bond O10-H···O7 1.61 Å	0.00
2	C3-N4-C5-N6 -179°; N4-C5-N6-H14 -179°; C3-N4-C8-O9 180°; N4-C8-O10-H16 0°; hydrogen bond N6-H···O9 1.87 Å	3.31
3	C3-N4-C5-N6 179°; N4-C5-N6-H14 1°; C3-N4-C8-O9 -180°; N4-C8-O10-H16 -180°; hydrogen bond N6-H···O9 1.87 Å	3.42

OB(O)OCC1CC1:

conformer	shape	relative energy (kcal/mol)
1	H9-O1-B2-O3 1°; O1-B2-O3-H10 -180°; O1-B2-O4-C5 -3°; B2-O4-C5-C6 -98°; O4-C5-C6-C7 83°	0.00
2	H9-O1-B2-O3 -170°; O1-B2-O3-H10 3°; O1-B2-O4-C5 9°; B2-O4-C5-C6 -67°; O4-C5-C6-C7 106°	4.18
3	H9-O1-B2-O3 0°; O1-B2-O3-H10 -1°; O1-B2-O4-C5 -180°; B2-O4-C5-C6 82°; O4-C5-C6-C7 77°	4.99
4	H9-O1-B2-O3 2°; O1-B2-O3-H10 1°; O1-B2-O4-C5 1°; B2-O4-C5-C6 133°; O4-C5-C6-C7 -38°	5.66